**Calculated reaction enthalpies from bond strengths (gas phase, 298.15 K, bond dissociation enthalpies in kcal/mol, ±0.6 kcal/mol)**

C#Cc1nc2ccc(CN)cc2[nH]1 + hydrogen, [H][H] → acetylene, C#C + NCc1ccc2nc[nH]c2c1: ΔH -2.9 kcal/mol
  broken: C-C in C#Cc1nc2ccc(CN)cc2[nH]1 141.8, H-H in hydrogen, [H][H] 104.1
  formed: C-H in acetylene, C#C 133.2, C-H in NCc1ccc2nc[nH]c2c1 115.6

C#Cc1nc2ccc(N)cc2[nH]1 + chlorine, ClCl → C#Cc1nc2cc(Cl)c(N)cc2[nH]1 + hydrogen chloride, Cl: ΔH -29.7 kcal/mol
  broken: C-H in C#Cc1nc2ccc(N)cc2[nH]1 113.6, Cl-Cl in chlorine, ClCl 57.8
  formed: C-Cl in C#Cc1nc2cc(Cl)c(N)cc2[nH]1 98.1, H-Cl in hydrogen chloride, Cl 103.0